Bonds broken and formed (computed, gas phase, 298.15 K, bond dissociation enthalpies in kJ/mol, ±2 kJ/mol)

CC(C)(C)CC=CS + hydrogen bromide (Br) → CC(C)(C)Br + CC=CS: ΔH 9 kJ/mol
  broken: C-C in CC(C)(C)CC=CS 294, Br-H in hydrogen bromide (Br) 365
  formed: C-Br in CC(C)(C)Br 297, C-H in CC=CS 353